## Vibrations, computed (isolated molecules, harmonic)

### C=C(C)CCC1CC1, C8H14

Frequencies (harmonic, cm-1): 35, 59, 103, 166, 208, 260, 369, 396, 423, 434, 560, 717, 767, 769, 804, 834, 896, 909, 920, 946, 984, 998, 1043, 1046, 1062, 1072, 1085, 1137, 1153, 1202, 1212, 1232, 1276, 1309, 1358, 1366, 1415, 1434, 1450, 1473, 1479, 1490, 1498, 1505, 1520, 1705, 3020, 3026, 3031, 3064, 3081, 3088, 3126, 3138, 3140, 3144, 3163, 3224, 3229, 3238
Zero-point energy: 125.5 kcal/mol
Entropy at 298.15 K (vibrations below 60 cm^-1 counted as 60): 394.1 J/(mol K)
Rotational constants (GHz): 3.785, 1.122, 1.042

### C=C(C)CCCC, C7H14

Frequencies (harmonic, cm-1): 50, 83, 101, 182, 232, 255, 282, 390, 403, 436, 559, 717, 741, 791, 843, 894, 910, 945, 977, 1018, 1034, 1062, 1082, 1128, 1134, 1237, 1267, 1307, 1330, 1341, 1369, 1408, 1415, 1417, 1451, 1479, 1491, 1497, 1498, 1507, 1508, 1517, 1704, 3016, 3023, 3027, 3031, 3034, 3053, 3069, 3079, 3087, 3106, 3113, 3126, 3140, 3228
Zero-point energy: 121.7 kcal/mol
Entropy at 298.15 K (vibrations below 60 cm^-1 counted as 60): 386.6 J/(mol K)
Rotational constants (GHz): 4.321, 1.331, 1.305